# Enthalpies of isomers (computed, isolated molecules, 298.15 K, from a machine-learned potential, ±0.2 kcal/mol)

## C7H12O4

| isomer | ΔH relative to the lowest isomer listed (kcal/mol) |
| --- | --- |
| COCC(=O)/C=C/[C@H](O)OC | 0.0 |
| COCC(=O)/C=C\[C@H](O)OC | 0.1 |

## C4H5FO3

| isomer | ΔH relative to the lowest isomer listed (kcal/mol) |
| --- | --- |
| COC(=O)CC(=O)F | 0.0 |
| O=C(O)/C=C(\O)CF | 2.3 |
| O=C[C@H](F)CC(=O)O | 6.7 |
| O=C1O[C@H](O)C[C@H]1F | 7.0 |
| O=C(F)CC(=O)CO | 9.3 |
| O=C1OC[C@H](O)[C@@H]1F | 15.4 |
| O=C(/C=C/F)OCO | 20.4 |
| O=C(O)C[C@H]1O[C@H]1F | 23.0 |
| O=C[C@H](O)C(=O)CF | 29.8 |
| CC(=O)O[C@H]1O[C@@H]1F | 30.3 |
| O=C(CO)C(=O)CF | 30.8 |
| O=C(O)[C@H]1O[C@@H]1CF | 31.4 |

## C12H10O2

| isomer | ΔH relative to the lowest isomer listed (kcal/mol) |
| --- | --- |
| C(=C/c1ccco1)/Oc1ccccc1 | 0.0 |
| C(=C\c1ccco1)/Oc1ccccc1 | 0.4 |